# Heats of reaction, computed (gas phase, 298.15 K, ±0.02 eV)

reaction	ΔH (eV)	ΔG (eV)
O=CC#CCF + methane, C -> fluoromethylacetylene, C#CCF + acetaldehyde, CC=O	0.060	0.010
O=CC#CCF + methylamine, CN -> CN=CC#CCF + water, O	-0.329	-0.267
O=CC#CCF + hydrogen, [H][H] -> O=CC=CCF	-2.097	-1.668
O=CC#CCF + hydrogen peroxide, OO -> O=C(O)C#CCF + water, O	-3.727	-3.662
O=CC#CCF + hydrogen, [H][H] -> OCC#CCF	-0.833	-0.461
O=CC#CCF + chlorine, ClCl -> O=CC#CC(F)Cl + hydrogen chloride, Cl	-1.130	-1.108
O=CC#CCF + methanol, CO -> COC(O)C#CCF	-0.458	0.092
O=CC#CCF + methane, C -> CC#CC=O + fluoromethane, CF	-0.013	-0.070
C#CN1CCC(C(C)C)CC1 + chlorine, ClCl -> C#CN1CCC(Cl)(C(C)C)CC1 + hydrogen chloride, Cl	-1.439	-1.390
C#CN1CCC(C(C)C)CC1 + hydrogen, [H][H] -> C=CN1CCC(C(C)C)CC1	-2.015	-1.612
C#CN1CCC(C(C)C)CC1 + methane, C -> C#CN1CCC(CC)CC1 + ethane, CC	0.138	0.091
C#CN1CCC(C(C)C)CC1 + chlorine, ClCl -> C#CN1CCC(C(C)C)C(Cl)C1 + hydrogen chloride, Cl	-1.337	-1.304
C#CN1CCC(C(C)C)CC1 + methane, C -> C#CN1CCC(C)CC1 + propane, CCC	0.118	0.041